Distorted molecules: calculated forces (eV/Å, ±0.009) and positions (Å); atoms in the order of the SMILES, hydrogens last

C#CC[C@](N)(C#N)c1ccc(OC)cc1

Energy above the relaxed shape: 1.764 eV

atom Fx Fy Fz x y z
C1 -1.472 -1.965 4.049 1.605 1.301 -4.679
C2 0.533 0.090 -0.476 1.266 0.754 -3.654
C3 1.806 -0.967 1.226 0.912 0.124 -2.394
C4 4.472 -3.121 1.254 0.620 1.137 -1.254
N5 -5.093 3.902 2.485 -0.329 1.932 -1.743
C6 0.342 0.296 0.399 1.931 1.842 -1.010
N7 -0.384 -0.236 -0.143 2.920 2.412 -0.792
C8 -0.996 0.743 -0.158 0.293 0.325 0.037
C9 -1.049 -1.462 0.645 -1.065 0.070 0.242
C10 2.750 1.252 -1.790 -1.523 -0.754 1.374
C11 0.216 2.767 -2.532 -0.555 -1.227 2.274
O12 -1.614 -1.858 2.758 -0.780 -1.850 3.377
C13 0.408 2.398 -4.782 -2.167 -2.202 3.627
C14 2.315 -0.458 0.165 0.773 -0.814 2.079
C15 -4.882 0.278 -1.699 1.265 -0.116 1.009
H16 1.260 1.674 -3.539 1.928 1.673 -5.527
H17 -1.373 -0.689 -0.343 0.032 -0.441 -2.479
H18 -0.527 1.106 -0.866 1.671 -0.630 -1.997
H19 0.584 0.735 -1.737 -0.084 2.398 -2.559
H20 0.585 -1.592 -1.422 -0.641 2.686 -1.042
H21 1.353 -0.278 1.164 -1.854 0.377 -0.521
H22 -1.397 -0.261 0.249 -2.529 -1.022 1.405
H23 0.022 -2.334 4.167 -2.175 -2.729 4.453
H24 -0.211 0.730 0.576 -2.469 -2.876 2.788
H25 0.575 -0.901 -0.194 -2.804 -1.280 3.704
H26 -0.917 -0.310 0.498 1.608 -1.100 2.726
H27 2.691 0.460 0.047 2.235 0.140 0.844

C#CC/C=C\C(N)=O

Energy above the relaxed shape: 3.915 eV

atom Fx Fy Fz x y z
C1 -0.046 0.017 0.071 -1.622 2.144 2.521
C2 -0.053 -0.033 -0.111 -1.026 1.809 1.530
C3 -0.095 -0.107 0.158 -0.319 1.372 0.325
C4 0.284 0.787 0.291 -0.906 0.099 -0.218
C5 -5.429 -1.915 -0.114 -0.243 -0.920 -0.772
C6 9.281 14.631 2.389 1.007 -1.268 -0.983
N7 0.642 -7.879 -1.566 1.696 -2.216 -1.296
O8 -3.928 -4.547 -0.527 1.978 -0.028 -0.821
H9 0.009 0.005 0.002 -2.138 2.447 3.398
H10 0.033 -0.056 -0.064 -0.405 2.151 -0.438
H11 0.154 -0.155 -0.133 0.743 1.252 0.517
H12 0.067 -0.069 -0.102 -1.984 0.016 -0.144
H13 -1.396 -0.023 0.086 -0.810 -1.777 -1.114
H14 0.558 -1.534 -0.493 1.113 -3.027 -1.222
H15 -0.078 0.878 0.112 2.692 -2.342 -1.316

COC/C(O)=C\c1ccc(OC)cc1

Energy above the relaxed shape: 2.282 eV

atom Fx Fy Fz x y z
C1 -1.955 0.776 1.007 0.440 -2.070 3.352
O2 0.628 -0.179 2.573 0.295 -3.009 2.282
C3 -1.724 1.632 -1.899 0.090 -2.412 1.088
C4 0.001 -3.160 2.774 -1.363 -1.901 0.926
O5 -1.178 1.160 -1.154 -2.201 -2.761 1.637
C6 5.758 2.728 -2.353 -1.938 -0.830 0.453
C7 -0.588 -1.553 -1.239 -1.032 0.261 -0.202
C8 1.052 -0.637 -0.540 -1.363 1.636 0.003
C9 2.413 -5.577 -2.178 -0.619 2.611 -0.655
C10 -3.525 6.344 3.322 0.453 2.156 -1.605
O11 -1.078 -0.128 1.271 1.123 3.224 -2.172
C12 0.945 -2.710 -2.885 2.126 2.933 -3.040
C13 5.201 -2.333 -4.145 0.632 0.886 -1.770
C14 -5.667 -0.626 5.402 0.006 -0.113 -1.199
H15 0.316 -0.028 -0.819 0.562 -2.597 4.316
H16 0.296 -0.425 -0.265 1.217 -1.318 3.202
H17 1.008 -0.874 -0.567 -0.515 -1.454 3.518
H18 0.907 0.683 -0.067 0.726 -1.582 0.896
H19 0.301 -0.793 -0.904 0.245 -3.155 0.351
H20 1.053 -0.777 0.534 -1.717 -3.415 2.101
H21 -3.757 0.659 0.676 -2.871 -0.570 0.676
H22 0.118 0.041 -0.107 -2.166 1.892 0.687
H23 -0.795 4.345 0.538 -0.744 3.587 -0.600
H24 -0.196 0.317 0.430 2.579 3.816 -3.477
H25 0.916 0.914 1.528 1.686 2.335 -3.958
H26 -0.734 0.659 -0.271 2.939 2.284 -2.600
H27 -0.343 0.240 -0.049 1.462 0.580 -2.425
H28 0.626 -0.692 -0.612 0.077 -1.157 -1.344

C#CCCOCNC(C)=O

Energy above the relaxed shape: 0.292 eV

atom Fx Fy Fz x y z
C1 0.002 -0.010 0.004 2.743 -2.449 -2.196
C2 -0.070 0.150 0.034 1.580 -2.294 -1.923
C3 -0.395 -0.594 -0.861 0.178 -2.066 -1.584
C4 2.601 0.556 4.225 -0.092 -0.690 -1.097
O5 -1.139 -0.160 -0.398 -1.411 -0.558 -0.706
C6 0.075 0.080 0.022 -1.768 0.723 -0.253
N7 -0.029 -0.055 -0.032 -1.274 1.029 1.062
C8 0.060 0.000 -0.031 -0.137 1.761 1.270
C9 0.014 -0.012 0.031 0.299 1.861 2.710
O10 -0.017 0.017 0.001 0.481 2.277 0.360
H11 0.000 -0.005 0.000 3.765 -2.594 -2.440
H12 -0.021 0.109 0.045 -0.155 -2.808 -0.859
H13 0.042 -0.399 -0.162 -0.443 -2.181 -2.473
H14 -1.058 -0.219 -1.882 0.576 -0.547 -0.109
H15 -0.059 0.551 -0.957 0.267 0.093 -1.725
H16 0.023 -0.017 0.003 -2.854 0.735 -0.238
H17 -0.003 -0.005 -0.012 -1.386 1.495 -0.920
H18 -0.001 -0.003 -0.004 -1.694 0.567 1.849
H19 0.000 0.002 -0.005 -0.548 1.905 3.393
H20 -0.013 0.022 -0.018 0.896 0.983 2.960
H21 -0.011 -0.009 -0.006 0.917 2.744 2.829